Calculated reaction enthalpies from bond strengths (gas phase, 298.15 K, bond dissociation enthalpies in kcal/mol, from a machine-learned potential, ±0.6 kcal/mol)

COC(=O)c1ncc(SC)cn1 + hydrogen chloride (Cl) → CSc1cnc(C(=O)OCCl)nc1 + hydrogen ([H][H])
Broken: C-H in COC(=O)c1ncc(SC)cn1 99.0, Cl-H in hydrogen chloride (Cl) 103.0
Formed: C-Cl in CSc1cnc(C(=O)OCCl)nc1 81.9, H-H in hydrogen ([H][H]) 104.1
ΔH = 202.0 - 186.0 = 16.0 kcal/mol